# Proton affinities of CC1COOC1 (computed, gas phase, 298.15 K, ±0.018 eV)

| ion formed | atom | proton affinity (eV) |
| --- | --- | --- |
| CC1CO[OH+]C1 | O | 7.968 |